**Electron affinities of radicals, computed (isolated molecules, 298.15 K, from a machine-learned potential, ±2 kJ/mol)**

radical	anion	electron affinity (kJ/mol)
CN(C)CC=CCC[NH]	CN(C)CC=CCC[NH-]	84.7
COC(=O)[CH]C=CCC(C)(C)C	COC(=O)[CH-]C=CCC(C)(C)C	161.8
CN(C)CC=C[CH]C#N	CN(C)CC=C[CH-]C#N	170.0
CN(C)CC=CCC[O]	CN(C)CC=CCC[O-]	193.0
CN(C)CC=C[CH]S(C)(=O)=O	CN(C)CC=C[CH-]S(C)(=O)=O	202.4
CN(C)CC=CC[S]	CN(C)CC=CC[S-]	212.6
CN(C)CC=C[CH]C(=O)OO	CN(C)CC=C[CH-]C(=O)OO	214.6
CN(C)CC=CCC(=O)O[O]	CN(C)CC=CCC(=O)O[O-]	216.1
[CH2]S(=O)(=O)CC=CCN(C)C	[CH2-]S(=O)(=O)CC=CCN(C)C	227.4